## Electron affinities of radicals, computed (isolated molecules, 298.15 K, ±0.5 kcal/mol)

| radical | anion | electron affinity (kcal/mol) |
| --- | --- | --- |
| C=CC(C#CC)[N]C=Cc1ccco1 | C=CC(C#CC)[N-]C=Cc1ccco1 | 38.0 |
| C=CC(C#CC)[N]C=C[SiH3] | C=CC(C#CC)[N-]C=C[SiH3] | 47.0 |